Heats of reaction (calculated, gas phase, 298.15 K, ±3 kJ/mol):

reaction: heat of reaction (kJ/mol)
CN=CCC=CC(F)(F)F + water (O) -> O=CCC=CC(F)(F)F + methylamine (CN): 23
CC=CCC=O + fluoroform (FC(F)F) -> O=CCC=CC(F)(F)F + methane (C): -23